## Bonds broken and formed, calculated (gas phase, 298.15 K, bond dissociation enthalpies in kJ/mol, from a machine-learned potential, ±2 kJ/mol)

CC(=NO)c1cccs1 + water, O -> methanol, CO + ON=Cc1cccs1: ΔH 80 kJ/mol
  broken: C-C in CC(=NO)c1cccs1 403, O-H in water, O 496
  formed: C-O in methanol, CO 384, C-H in ON=Cc1cccs1 435

CC(=O)CC(Cc1ccc(Cl)cc1)=NO + hydrogen sulfide, S -> CC(=O)CC(S)=NO + Cc1ccc(Cl)cc1: ΔH 13 kJ/mol
  broken: C-C in CC(=O)CC(Cc1ccc(Cl)cc1)=NO 361, S-H in hydrogen sulfide, S 380
  formed: C-S in CC(=O)CC(S)=NO 354, C-H in Cc1ccc(Cl)cc1 374

CC(=O)CC(S)=NO + hydrogen sulfide, S -> methanethiol, CS + O=CCC(S)=NO: ΔH 51 kJ/mol
  broken: C-C in CC(=O)CC(S)=NO 359, S-H in hydrogen sulfide, S 380
  formed: C-S in methanethiol, CS 311, C-H in O=CCC(S)=NO 377

CC(=O)CCC(=NO)OC(C)=O + ammonia, N -> acetamide, CC(N)=O + CC(=O)CCC(O)=NO: ΔH -32 kJ/mol
  broken: C-O in CC(=O)CCC(=NO)OC(C)=O 275, N-H in ammonia, N 449
  formed: C-N in acetamide, CC(N)=O 410, O-H in CC(=O)CCC(O)=NO 346